## Bonds broken and formed (calculated, gas phase, 298.15 K, bond dissociation enthalpies in kJ/mol, machine-learned potential, ±1.9 kJ/mol)

Nc1cnc[nH]1 + C (methane) -> Cn1cncc1N + [H][H] (hydrogen): ΔH 66.9 kJ/mol
  broken: N-H in Nc1cnc[nH]1 333.5, C-H in C (methane) 438.0
  formed: N-C in Cn1cncc1N 269.2, H-H in [H][H] (hydrogen) 435.4

C#CC=CCl + OO (hydrogen peroxide) -> C#CO (hydroxyacetylene) + OC=CCl: ΔH -191.5 kJ/mol
  broken: C-C in C#CC=CCl 579.4, O-O in OO (hydrogen peroxide) 209.5
  formed: C-O in C#CO (hydroxyacetylene) 512.3, C-O in OC=CCl 468.1

NC(=O)CC(=O)C1CO1 + CCl (chloromethane) -> CC(=O)C1CO1 (acetyloxirane) + NC(=O)CCl: ΔH 1.5 kJ/mol
  broken: C-C in NC(=O)CC(=O)C1CO1 350.3, C-Cl in CCl (chloromethane) 349.7
  formed: C-C in CC(=O)C1CO1 (acetyloxirane) 362.8, C-Cl in NC(=O)CCl 335.7

C=CCC=CC=N + ClCl (chlorine) -> C=CCC=CCl + N=CCl: ΔH -83.2 kJ/mol
  broken: C-C in C=CCC=CC=N 435.5, Cl-Cl in ClCl (chlorine) 242.0
  formed: C-Cl in C=CCC=CCl 399.8, C-Cl in N=CCl 360.9